Conformers of COC(=O)[C@@H]1[C@@H]2CN[C@H](SCS)[C@@H](Br)[C@]2(N)[C@@H](Cl)C[C@@]1(F)C#N, computed (gas phase, atoms numbered as in the SMILES, hydrogens last, machine-learned potential, ±0.1 kcal/mol)

conformer: shape, ΔE (kcal/mol)
1: C1-O2-C3-O4 0°; O2-C3-C5-C6 -54°; N8-C9-S10-C11 65°; C9-S10-C11-S12 175°; S10-C11-S12-H35 -64°, 0.00
2: C1-O2-C3-O4 1°; O2-C3-C5-C6 -50°; N8-C9-S10-C11 -57°; C9-S10-C11-S12 174°; S10-C11-S12-H35 -64°, 0.30
3: C1-O2-C3-O4 -1°; O2-C3-C5-C6 153°; N8-C9-S10-C11 -54°; C9-S10-C11-S12 94°; S10-C11-S12-H35 -177°, 0.80
4: C1-O2-C3-O4 -1°; O2-C3-C5-C6 155°; N8-C9-S10-C11 145°; C9-S10-C11-S12 -170°; S10-C11-S12-H35 63°, 1.67
5: C1-O2-C3-O4 0°; O2-C3-C5-C6 -56°; N8-C9-S10-C11 165°; C9-S10-C11-S12 -70°; S10-C11-S12-H35 158°, 2.23